# Enthalpies of isomers, computed (gas phase, 298.15 K)

## C7H12O4 (±0.2 kcal/mol)

| isomer | relative enthalpy (kcal/mol) |
| --- | --- |
| CC(=O)OCO/C=C\CCO | 0.0 |
| CC(=O)OCO/C=C/CCO | 3.1 |

## C9H14FN (±0.2 kcal/mol)

| isomer | relative enthalpy (kcal/mol) |
| --- | --- |
| CN(C)[C@H]1C=C[C@H](CF)C=C1 | 0.0 |
| CN(C)[C@H]1C=C[C@@H](CF)C=C1 | 0.0 |

## C8H12F3N5O4 (±0.3 kcal/mol)

| isomer | relative enthalpy (kcal/mol) |
| --- | --- |
| C[C@@](CNO)([N+](=O)[O-])[C@]1(OC(F)(F)F)[C@@H](N)N[C@@H]1C#N | 0.0 |
| C[C@@](CNO)([N+](=O)[O-])[C@@]1(OC(F)(F)F)[C@H](N)N[C@H]1C#N | 2.0 |
| C[C@@](CNO)([N+](=O)[O-])[C@@]1(OC(F)(F)F)[C@@H](N)N[C@@H]1C#N | 2.6 |
| C[C@@](CNO)([N+](=O)[O-])[C@@]1(OC(F)(F)F)[C@H](N)N[C@@H]1C#N | 3.4 |

## C18H27N3O3 (±0.3 kcal/mol)

| isomer | relative enthalpy (kcal/mol) |
| --- | --- |
| C#C[C@@]1(C=O)C[C@@H](NC(=O)[C@@H]2CCOC2)C[C@@H]2CCCC[C@]21NN | 0.0 |
| C#C[C@@]1(C=O)C[C@@H](NC(=O)[C@H]2CCOC2)C[C@@H]2CCCC[C@@]21NN | 3.2 |
| C#C[C@@]1(C=O)C[C@@H](NC(=O)[C@@H]2CCOC2)C[C@H]2CCCC[C@@]21NN | 3.2 |
| C#C[C@@]1(C=O)C[C@@H](NC(=O)[C@@H]2CCOC2)C[C@H]2CCCC[C@]21NN | 3.8 |

## C16H22ClNO3 (±0.3 kcal/mol)

| isomer | relative enthalpy (kcal/mol) |
| --- | --- |
| C#C[C@@H]1C[C@@H](C=O)[C@@H](Cl)[C@H]1CC[C@@H]1CCC[C@H]([N+](=O)[O-])C1 | 0.0 |
| C#C[C@@H]1C[C@@H](C=O)[C@H](Cl)[C@@H]1CC[C@@H]1CCC[C@H]([N+](=O)[O-])C1 | 1.5 |
| C#C[C@@H]1C[C@@H](C=O)[C@H](Cl)[C@@H]1CC[C@@H]1CCC[C@@H]([N+](=O)[O-])C1 | 1.9 |
| C#C[C@@H]1C[C@@H](C=O)[C@@H](Cl)[C@@H]1CC[C@H]1CCC[C@H]([N+](=O)[O-])C1 | 2.4 |

## C5H9NO2S (±0.19 kcal/mol)

| isomer | relative enthalpy (kcal/mol) |
| --- | --- |
| CS[C@@H]1O[C@@H]1NC(C)=O | 0.0 |
| CS[C@@H]1O[C@H]1NC(C)=O | 1.4 |

## C6H13N (±0.3 kcal/mol)

| isomer | relative enthalpy (kcal/mol) |
| --- | --- |
| C=C(C)[C@@H](C)CN | 0.0 |
| C=CC[C@@H](C)CN | 3.1 |
| C[C@@H](CN)C1CC1 | 8.8 |
| NCCCC1CC1 | 11.0 |

## C4H8F2O2Si (±0.4 kcal/mol)

| isomer | relative enthalpy (kcal/mol) |
| --- | --- |
| CC(=O)O[SiH2]CC(F)F | 0.0 |
| FC(F)[SiH2]OC[C@@H]1CO1 | 61.5 |